# Calculated heats of reaction (isolated molecules, 298.15 K, from a machine-learned potential, ±2 kJ/mol)

reaction: type | heat of reaction (kJ/mol) | ΔG (kJ/mol)
- CNc1cnc(Cl)o1 + hydrogen chloride, Cl ⇌ CNc1cnco1 + chlorine, ClCl: reverse of the chlorination of the aromatic ring | 108.0 | 106.1
- ClCNc1cnco1 + hydrogen chloride, Cl ⇌ CNc1cnco1 + chlorine, ClCl: reverse of the chlorination of a saturated carbon | 129.7 | 127.6